Calculated positions (Å) and forces (eV/Å, ±0.009), one bond to hydrogen stretched or pressed. Atoms in the order of the SMILES, hydrogens last

molecule	bond	relaxed length (Å)	length (Å)	force on H, away from its neighbour (eV/Å)	energy above the relaxed shape (eV)
CC(=O)C[C@H](F)C(F)F	C1–H12	1.08	1.30	-3.96	0.53
CC(C)C[C@H](CC=O)[S@](C)=O	C3–H17	1.10	1.20	-2.63	0.16

CC(=O)C[C@H](F)C(F)F

Positions:
C1 2.26 -1.33 -0.20
C2 1.18 -0.43 -0.72
O3 1.26 0.13 -1.79
C4 -0.05 -0.28 0.16
C5 -0.81 0.99 -0.14
F6 -0.12 2.07 0.38
C7 -2.19 1.01 0.47
F8 -2.95 0.07 -0.13
F9 -2.13 0.70 1.79
H10 2.74 -0.84 0.65
H11 3.00 -1.52 -0.97
H12 1.76 -2.45 0.24
H13 0.23 -0.30 1.21
H14 -0.69 -1.14 -0.03
H15 -0.90 1.13 -1.22
H16 -2.67 1.98 0.37

Forces:
C1 -1.33 -2.89 1.10
C2 -0.16 -0.18 0.13
O3 0.08 -0.02 -0.02
C4 0.00 0.02 -0.01
C5 0.03 0.00 0.02
F6 -0.01 0.00 -0.01
C7 -0.02 0.01 0.01
F8 0.00 0.00 0.00
F9 0.00 0.00 0.00
H10 -0.08 -0.18 0.08
H11 -0.05 -0.17 0.03
H12 1.54 3.41 -1.31
H13 0.00 0.00 -0.01
H14 0.01 0.00 0.01
H15 0.00 0.01 -0.01
H16 0.01 -0.02 0.00

CC(C)C[C@H](CC=O)[S@](C)=O

Positions:
C1 0.45 -0.37 -2.34
C2 -0.07 -1.30 -1.24
C3 0.16 -2.75 -1.63
C4 0.59 -1.01 0.11
C5 0.26 0.35 0.70
C6 1.03 0.64 1.98
C7 0.83 2.06 2.46
O8 0.68 2.99 1.70
S9 -1.54 0.42 1.15
C10 -1.99 1.81 0.11
O11 -1.61 0.89 2.56
H12 1.53 -0.49 -2.45
H13 0.26 0.68 -2.12
H14 -0.02 -0.60 -3.29
H15 -1.15 -1.14 -1.14
H16 -0.24 -3.43 -0.88
H17 -0.37 -3.00 -2.68
H18 1.23 -2.95 -1.74
H19 1.67 -1.09 -0.01
H20 0.29 -1.78 0.82
H21 0.45 1.15 -0.01
H22 0.75 -0.05 2.78
H23 2.10 0.51 1.78
H24 0.88 2.22 3.55
H25 -3.04 2.02 0.30
H26 -1.36 2.66 0.38
H27 -1.84 1.53 -0.93

Forces:
C1 -0.01 0.01 0.01
C2 -0.04 0.01 -0.11
C3 -1.03 -0.46 -2.05
C4 0.00 -0.05 0.01
C5 -0.02 0.01 0.01
C6 0.04 0.02 -0.01
C7 0.00 -0.02 0.02
O8 -0.01 0.02 -0.01
S9 -0.02 0.01 0.02
C10 -0.01 -0.01 0.02
O11 0.01 -0.01 -0.02
H12 0.01 -0.01 0.00
H13 0.00 0.00 0.00
H14 0.00 0.00 0.01
H15 -0.01 0.00 0.00
H16 -0.06 -0.03 -0.07
H17 1.16 0.54 2.30
H18 -0.04 -0.02 -0.09
H19 0.02 0.00 0.00
H20 0.01 0.01 0.00
H21 0.01 0.00 -0.01
H22 0.00 -0.01 0.01
H23 -0.02 0.00 0.00
H24 0.00 0.00 -0.01
H25 0.01 0.00 0.00
H26 0.00 0.01 0.00
H27 0.00 0.00 -0.02